## Dissociation curves (computed, gas phase, molecules kept rigid in the shapes that they have in contact, zero with the same shapes far apart, ±0.1 kcal/mol)

### C=CC/C=N/C and c1ccoc1 (furan), N···C

distance (Å): interaction energy (kcal/mol)
3.00: -2.1
3.20: -3.8
3.40: -4.2
3.60: -4.0
3.80: -3.5
4.10: -2.7
4.40: -2.0
4.90: -1.2
5.40: -0.7
6.40: -0.3
7.40: -0.1
9.40: 0.0

### C[C@@H](O)/C=C/S and CN(C)C (trimethylamine), H···N

1.45: -3.1
1.65: -8.7
1.85: -9.9
2.05: -9.3
2.25: -8.0
2.55: -6.0
2.85: -4.3
3.35: -2.5
3.85: -1.5
4.85: -0.6
5.85: -0.2
7.85: -0.1

### NS(=O)(=O)CO and C (methane), S···C

3.71: -0.7
3.91: -1.8
4.11: -2.1
4.31: -1.9
4.51: -1.7
4.81: -1.2
5.11: -0.9
5.61: -0.5
6.11: -0.3
7.11: -0.1
8.11: 0.0
10.11: 0.0

### C#C[SiH2]C and O=c1cc[nH]c(=O)[nH]1 (uracil), C···H

1.89: -3.6
2.09: -6.3
2.29: -6.9
2.49: -6.5
2.69: -5.7
2.99: -4.4
3.29: -3.3
3.79: -1.9
4.29: -1.1
5.29: -0.4
6.29: -0.2
8.29: 0.0

### CNC(C)=O (N-methylacetamide) and NC(N)=O (urea), O···H

1.69: -7.4
1.89: -10.5
2.09: -11.2
2.29: -10.7
2.49: -9.8
2.79: -8.2
3.09: -6.6
3.59: -4.6
4.09: -3.2
5.09: -1.7
6.09: -0.9
8.09: -0.4

### [C-]#N (cyanide) and CCl (chloromethane), N···C

2.61: -7.7
2.81: -10.0
3.01: -10.5
3.21: -10.2
3.41: -9.5
3.71: -8.3
4.01: -7.2
4.51: -5.7
5.01: -4.5
6.01: -3.0
7.01: -2.2
9.01: -1.3